## Computed reaction energies (gas phase, 298.15 K, from a machine-learned potential, ±0.03 eV)

| reaction | type | ΔH (eV) | Gibbs energy of reaction (eV) |
| --- | --- | --- | --- |
| O=[N+]([O-])c1ccsc1 + chlorine, ClCl -> O=[N+]([O-])c1cscc1Cl + hydrogen chloride, Cl | chlorination of the aromatic ring | -0.957 | -0.934 |
| O=[N+]([O-])c1ccsc1 + nitric acid, O[N+](=O)[O-] -> O=[N+]([O-])c1cscc1[N+](=O)[O-] + water, O | nitration of the aromatic ring with nitric acid | -0.781 | -0.704 |
| O=[N+]([O-])c1ccsc1 + 3 hydrogen, [H][H] -> Nc1ccsc1 + 2 water, O | reduction of the nitro group with hydrogen | -4.694 | -4.558 |
| O=[N+]([O-])c1ccsc1 + nitric acid, O[N+](=O)[O-] -> O=[N+]([O-])c1csc([N+](=O)[O-])c1 + water, O | nitration of the aromatic ring with nitric acid | -1.014 | -0.959 |